Proton affinities of CC(C)(C)c1cccc2ccc(CO)cc12 (calculated, gas phase, 298.15 K, from a machine-learned potential, ±3 kJ/mol):

ion formed	atom	proton affinity (kJ/mol)
CC(C)(C)c1cccc2ccc(C[OH2+])cc12	O	815.0